Bond dissociation enthalpy by substituent (calculated, gas phase, 298.15 K, ±0.5 kcal/mol)

substituent: molecule; product; bond dissociation enthalpy (kcal/mol)
hydroxymethyl: CNC(=O)OCCO; CNC(=O)O[CH]CO + [H]; 99.7
aminomethyl: CNC(=O)OCCN; CNC(=O)O[CH]CN + [H]; 98.2
hydroxy: CNC(=O)OCO; CNC(=O)O[CH]O + [H]; 98.0
carboxy: CNC(=O)OCC(=O)O; CNC(=O)O[CH]C(=O)O + [H]; 91.5
mercapto: CNC(=O)OCS; CNC(=O)O[CH]S + [H]; 97.0